**Conformers (computed, isolated molecules, atoms numbered as in the SMILES, hydrogens last, from a machine-learned potential, ±0.004 eV)**

N#CC[C@@H]1CC[C@H](c2ccc([N+](=O)[O-])cc2)C1

| conformer | shape | ΔE (eV) |
| --- | --- | --- |
| 1 | C2-C3-C4-C5 58°; C6-C7-C8-C9 124°; C10-C11-N12-O13 179° | 0.000 |
| 2 | C2-C3-C4-C5 59°; C6-C7-C8-C9 -56°; C10-C11-N12-O13 -179° | 0.035 |
| 3 | C2-C3-C4-C5 -62°; C6-C7-C8-C9 124°; C10-C11-N12-O13 179° | 0.054 |
| 4 | C2-C3-C4-C5 179°; C6-C7-C8-C9 -54°; C10-C11-N12-O13 1° | 0.054 |

N#CC[C@@H]1CC[C@H](c2cccs2)C1

| conformer | shape | ΔE (eV) |
| --- | --- | --- |
| 1 | C2-C3-C4-C5 -61°; C6-C7-C8-C9 112° | 0.000 |
| 2 | C2-C3-C4-C5 60°; C6-C7-C8-C9 -91° | 0.004 |
| 3 | C2-C3-C4-C5 -63°; C6-C7-C8-C9 124° | 0.008 |
| 4 | C2-C3-C4-C5 -179°; C6-C7-C8-C9 121° | 0.009 |
| 5 | C2-C3-C4-C5 59°; C6-C7-C8-C9 118° | 0.012 |

N#CC[C@@H]1CC[C@@H](c2ccncc2)C1

| conformer | shape | ΔE (eV) |
| --- | --- | --- |
| 1 | C2-C3-C4-C5 64°; C6-C7-C8-C9 -124° | 0.000 |
| 2 | C2-C3-C4-C5 60°; C6-C7-C8-C9 15° | 0.028 |
| 3 | C2-C3-C4-C5 -63°; C6-C7-C8-C9 66° | 0.036 |
| 4 | C2-C3-C4-C5 180°; C6-C7-C8-C9 73° | 0.040 |

N#CC[C@@H]1CC[C@H](c2ccncc2)C1

| conformer | shape | ΔE (eV) |
| --- | --- | --- |
| 1 | C2-C3-C4-C5 58°; C6-C7-C8-C9 123° | 0.000 |
| 2 | C2-C3-C4-C5 61°; C6-C7-C8-C9 119° | 0.020 |
| 3 | C2-C3-C4-C5 58°; C6-C7-C8-C9 -57° | 0.032 |
| 4 | C2-C3-C4-C5 -62°; C6-C7-C8-C9 132° | 0.045 |
| 5 | C2-C3-C4-C5 179°; C6-C7-C8-C9 126° | 0.046 |